**Calculated reaction enthalpies from bond strengths (isolated molecules, 298.15 K, bond dissociation enthalpies in kcal/mol, from a machine-learned potential, ±0.5 kcal/mol)**

N=CC=CBr + ClCl → Cl + ClN=CC=CBr
Broken: H-N in N=CC=CBr 91.4, Cl-Cl in ClCl 57.8
Formed: H-Cl in Cl 103.0, N-Cl in ClN=CC=CBr 55.6
ΔH = 149.2 - 158.6 = -9.4 kcal/mol

N=CC=CCCl + [H][H] → Cl + CC=CC=N
Broken: Cl-C in N=CC=CCCl 65.4, H-H in [H][H] 104.1
Formed: Cl-H in Cl 103.0, C-H in CC=CC=N 84.1
ΔH = 169.5 - 187.1 = -17.6 kcal/mol

N=CC=CCc1ccccc1 + OO → OC=CCc1ccccc1 + N=CO
Broken: C-C in N=CC=CCc1ccccc1 104.3, O-O in OO 50.1
Formed: C-O in OC=CCc1ccccc1 109.7, C-O in N=CO 108.2
ΔH = 154.4 - 217.9 = -63.5 kcal/mol

N=CC=COC(F)(F)F + Br → FC(F)(F)OC=CBr + C=N
Broken: C-C in N=CC=COC(F)(F)F 106.3, Br-H in Br 87.2
Formed: C-Br in FC(F)(F)OC=CBr 81.3, C-H in C=N 95.9
ΔH = 193.5 - 177.2 = 16.3 kcal/mol